Calculated tautomeric equilibria (gas phase, 298.15 K, machine-learned potential, ±0.5 kcal/mol):

tautomer A                              tautomer B                                   ΔH (A to B) (kcal/mol)  ΔG (A to B) (kcal/mol)  B at equilibrium (%)
COC(O)=C1CCC([SiH3])C1                  COC(=O)C1CCC([SiH3])C1                       -26.8                   -26.2                   >99
COC(O)=C1CCC([Si](C)(C)C)C1             COC(=O)C1CCC([Si](C)(C)C)C1                  -26.9                   -26.1                   >99
COC(O)=C1CCC(c2ccc([N+](=O)[O-])cc2)C1  COC(=O)C1CCC(c2ccc([N+](=O)[O-])cc2)C1       -27.5                   -26.8                   >99
COC(O)=C1CCC(c2ccccc2)C1                COC(=O)C1CCC(c2ccccc2)C1                     -27.1                   -26.0                   >99
COC(O)=C1CCCC1                          methoxycarbonylcyclopentane, COC(=O)C1CCCC1  -26.7                   -26.1                   >99
C=C(O)CC1CCC(OC)C1                      COC1CCC(CC(C)=O)C1                           -12.1                   -12.6                   >99
COC1CCC(C=C(C)O)C1                      COC1CCC(CC(C)=O)C1                           -10.5                   -10.5                   >99